# Enthalpies of isomers, computed (isolated molecules, 298.15 K)

## C16H9N5O2 (±0.04 eV)

isomer	enthalpy above the lowest of these (eV)
O=C(Oc1ccnnc1)c1cncc(C#Cc2ccnnc2)c1	2.981
O=C(Oc1nccc2nccnc12)c1cnnc2ccccc12	0.000

## C13H16N2 (±0.011 eV)

isomer	enthalpy above the lowest of these (eV)
C[C@H]1Cc2ccncc2CC[C@@H](C#N)C1	0.023
C[C@H]1Cc2ccncc2CC[C@H](C#N)C1	0.000

## C12H11NO2S (±0.011 eV)

isomer	enthalpy above the lowest of these (eV)
O=[N+]([O-])c1ccc([C@@H]2C=C[C@H](S)C=C2)cc1	0.005
O=[N+]([O-])c1ccc([C@@H]2C=C[C@@H](S)C=C2)cc1	0.000

## C7H17NO3 (±0.02 eV)

isomer	enthalpy above the lowest of these (eV)
COCC(OC)(OC)N(C)C	1.308
COCC[C@H](O)[C@H](O)N(C)C	0.348
CO[C@](O)(CCCO)N(C)C	0.147
CN(C)[C@H](O)[C@H](O)CCCO	0.000

## C11H18N3P (±0.03 eV)

isomer	enthalpy above the lowest of these (eV)
CP(C)c1cnc2c(c1NN)CCCC2	0.428
CCC[P@](C)[C@H]1NCCc2ncncc21	0.000

## C5H9NO4S (±0.02 eV)

isomer	enthalpy above the lowest of these (eV)
CS(=O)(=O)[C@H]1CC(=O)N(O)C1	2.290
CO[C@H]1C(=O)N[C@H]1S(C)(=O)=O	2.179
CO[C@H]1NC(=O)[C@@H]1S(C)(=O)=O	1.857
CN(C)C(=O)C(=O)S(C)(=O)=O	1.803
C=CCN(C(=O)O)S(C)(=O)=O	1.060
CS(=O)(=O)[C@H]1C[C@@H](N)C(=O)O1	0.960
CS(=O)(=O)N1C[C@H](O)CC1=O	0.862
COC(=O)[C@H](NSC)C(=O)O	0.827
CS(=O)(=O)[C@H]1C[C@@H](N)OC1=O	0.583
CC(=O)N[C@H](C(=O)O)[S@@](C)=O	0.457
CC(=O)N[C@H](O)C(=O)OCS	0.298
COC(=O)N[C@H](SC)C(=O)O	0.000